# Bond strengths, calculated (isolated molecules, 298.15 K, machine-learned potential, ±0.5 kcal/mol)

## COCC(=O)NCC(N)=O

bond,radicals formed,bond dissociation enthalpy (kcal/mol)
C-O,[CH3] + NC(=O)CNC(=O)C[O],84.4
C-O,C[O] + [CH2]C(=O)NCC(N)=O,83.0
C-C,[CH2]OC + NC(=O)CN[C]=O,86.8
C-N,COC[C]=O + [NH]CC(N)=O,98.8
C-N,COCC([NH])=O + [CH2]C(N)=O,97.9
C-C,[CH2]NC(=O)COC + N[C]=O,82.3
C-N,COCC(=O)NC[C]=O + [NH2],101.7
C-H,[CH2]OCC(=O)NCC(N)=O + [H],97.4
C-H,CO[CH]C(=O)NCC(N)=O + [H],88.9
N-H,COCC(=O)[N]CC(N)=O + [H],112.5
C-H,COCC(=O)N[CH]C(N)=O + [H],85.9
N-H,COCC(=O)NCC([NH])=O + [H],114.3

## O=C(O)N1CCC([N+](=O)[O-])C1

bond,radicals formed,bond dissociation enthalpy (kcal/mol)
C-O,O=[C]N1CCC([N+](=O)[O-])C1 + [OH],109.5
C-N,O=[C]O + O=[N+]([O-])C1CC[N]C1,94.8
O-H,[O]C(=O)N1CCC([N+](=O)[O-])C1 + [H],110.0
C-H,O=C(O)N1[CH]CC([N+](=O)[O-])C1 + [H],93.5
C-H,O=C(O)N1C[CH]C([N+](=O)[O-])C1 + [H],99.4
C-H,O=C(O)N1CC[C]([N+](=O)[O-])C1 + [H],94.8
C-H,O=C(O)N1[CH]C([N+](=O)[O-])CC1 + [H],90.1
C-N,O=C(O)N1C[CH]CC1 + O=[N+][O-],59.8

## CC(=O)ON1CC([N+](=O)[O-])CC1=O

bond,radicals formed,bond dissociation enthalpy (kcal/mol)
C-C,[CH3] + O=[C]ON1CC([N+](=O)[O-])CC1=O,97.3
C-O,C[C]=O + [O]N1CC([N+](=O)[O-])CC1=O,71.9
N-O,CC([O])=O + O=C1CC([N+](=O)[O-])C[N]1,59.7
C-H,[CH2]C(=O)ON1CC([N+](=O)[O-])CC1=O + [H],99.9
C-H,CC(=O)ON1[CH]C([N+](=O)[O-])CC1=O + [H],95.2
C-H,CC(=O)ON1C[C]([N+](=O)[O-])CC1=O + [H],94.6
C-H,CC(=O)ON1CC([N+](=O)[O-])[CH]C1=O + [H],97.7
C-N,CC(=O)ON1C[CH]CC1=O + O=[N+][O-],58.3